**Computed vibrations (gas phase, harmonic)**

**C[Si](C)(C)C/C(O)=C/Oc1ccccc1, C12H18O2Si**

Vibrational wavenumbers, cm⁻¹: 19, 28, 35, 56, 88, 110, 148, 161, 170, 173, 178, 202, 212, 226, 241, 295, 307, 325, 420, 446, 509, 532, 563, 604, 618, 638, 664, 678, 684, 702, 704, 708, 718, 753, 768, 785, 820, 836, 842, 869, 877, 881, 910, 928, 981, 998, 1016, 1043, 1094, 1106, 1145, 1170, 1184, 1192, 1216, 1264, 1286, 1288, 1295, 1324, 1348, 1353, 1396, 1445, 1456, 1460, 1462, 1469, 1471, 1478, 1491, 1528, 1640, 1650, 1748, 3024, 3026, 3027, 3030, 3086, 3105, 3108, 3110, 3110, 3112, 3127, 3184, 3191, 3204, 3208, 3213, 3215, 3761
Zero-point energy: 713.4 kJ/mol
Entropy at 298.15 K (vibrations below 60 cm^-1 counted as 60): 561.3 J/(mol K)
Rotational constants (GHz): 1.169, 0.238, 0.218

**C[Si](C)(C)C/C(O)=C\Oc1ccccc1, C12H18O2Si**

Vibrational wavenumbers, cm⁻¹: 20, 23, 42, 68, 94, 116, 150, 151, 164, 177, 185, 203, 221, 228, 254, 286, 314, 355, 389, 421, 439, 511, 538, 593, 597, 627, 634, 678, 688, 693, 704, 710, 717, 766, 780, 785, 820, 837, 842, 868, 874, 880, 897, 908, 980, 997, 1016, 1043, 1096, 1121, 1150, 1170, 1184, 1199, 1231, 1270, 1286, 1287, 1289, 1295, 1326, 1353, 1413, 1455, 1457, 1460, 1462, 1469, 1471, 1478, 1491, 1528, 1639, 1650, 1743, 3024, 3026, 3028, 3033, 3106, 3107, 3107, 3109, 3110, 3111, 3124, 3146, 3183, 3190, 3204, 3210, 3214, 3816
Zero-point energy: 712.4 kJ/mol
Entropy at 298.15 K (vibrations below 60 cm^-1 counted as 60): 560.1 J/(mol K)
Rotational constants (GHz): 0.910, 0.287, 0.260

**C[Si](C)(C)C/C(O)=C\[SiH3], C6H16OSi2**

Vibrational wavenumbers, cm⁻¹: 23, 64, 91, 115, 145, 151, 168, 176, 177, 178, 207, 220, 246, 271, 419, 434, 470, 534, 626, 646, 670, 677, 685, 694, 712, 718, 786, 798, 819, 830, 867, 878, 880, 931, 957, 966, 982, 1112, 1186, 1200, 1236, 1288, 1290, 1297, 1404, 1455, 1456, 1458, 1461, 1470, 1471, 1477, 1665, 2231, 2242, 2247, 3025, 3027, 3030, 3051, 3099, 3107, 3110, 3111, 3111, 3113, 3115, 3120, 3816
Zero-point energy: 530.5 kJ/mol
Entropy at 298.15 K (vibrations below 60 cm^-1 counted as 60): 491.4 J/(mol K)
Rotational constants (GHz): 1.502, 0.741, 0.599

**C[Si](C)(C)C/C(O)=C/c1ccc(F)cc1, C12H17FOSi**

Vibrational wavenumbers, cm⁻¹: 10, 30, 48, 57, 106, 116, 146, 156, 162, 172, 174, 207, 213, 226, 260, 308, 329, 384, 420, 436, 472, 509, 516, 583, 616, 641, 661, 677, 686, 696, 709, 717, 726, 765, 797, 803, 824, 837, 850, 868, 874, 881, 886, 920, 966, 984, 1033, 1111, 1131, 1162, 1178, 1202, 1228, 1265, 1288, 1288, 1296, 1308, 1320, 1350, 1395, 1436, 1448, 1456, 1458, 1461, 1469, 1471, 1477, 1550, 1631, 1656, 1711, 3026, 3026, 3029, 3030, 3094, 3107, 3108, 3109, 3111, 3111, 3126, 3176, 3184, 3186, 3214, 3214, 3769
Zero-point energy: 680.8 kJ/mol
Entropy at 298.15 K (vibrations below 60 cm^-1 counted as 60): 558.6 J/(mol K)
Rotational constants (GHz): 1.448, 0.201, 0.194

**C[Si](C)(C)C/C(O)=C/c1ccc(N)cc1, C12H19NOSi**

Vibrational wavenumbers, cm⁻¹: 7, 30, 36, 76, 95, 124, 142, 156, 158, 172, 176, 196, 212, 227, 252, 267, 310, 323, 371, 408, 420, 479, 513, 526, 578, 616, 632, 652, 659, 677, 684, 694, 707, 716, 735, 768, 793, 807, 825, 836, 848, 867, 870, 882, 884, 919, 961, 979, 1032, 1090, 1133, 1144, 1161, 1197, 1201, 1231, 1287, 1288, 1295, 1305, 1316, 1343, 1362, 1393, 1441, 1456, 1457, 1461, 1466, 1468, 1471, 1477, 1556, 1621, 1656, 1673, 1713, 3025, 3026, 3028, 3029, 3092, 3107, 3108, 3109, 3110, 3110, 3126, 3163, 3168, 3180, 3182, 3186, 3567, 3670, 3761
Zero-point energy: 745.9 kJ/mol
Entropy at 298.15 K (vibrations below 60 cm^-1 counted as 60): 566.7 J/(mol K)
Rotational constants (GHz): 1.494, 0.204, 0.197